Reaction energies, computed (gas phase, 298.15 K, ±3 kJ/mol):

| reaction | type | ΔH (kJ/mol) | Gibbs energy of reaction (kJ/mol) | log10 K |
| --- | --- | --- | --- | --- |
| COC(=O)c1ccc([N+](=O)[O-])c(C(C)C)c1 + O[N+](=O)[O-] (nitric acid) → COC(=O)c1cc(C(C)C)c([N+](=O)[O-])c([N+](=O)[O-])c1 + O (water) | nitration of the aromatic ring with nitric acid | -92.3 | -85.6 | 15.0 |
| COC(=O)c1ccc([N+](=O)[O-])c(C(C)C)c1 + ClCl (chlorine) → COC(=O)c1ccc([N+](=O)[O-])c(C(C)C)c1Cl + Cl (hydrogen chloride) | chlorination of the aromatic ring | -81.8 | -78.5 | 13.8 |
| COCCC(=S)OCO → COCCC(=S)OC=O + [H][H] (hydrogen) | loss of hydrogen from the alcohol | 67.7 | 28.0 | -4.9 |
| COCCC(=S)OCO + ClCl (chlorine) → COCCC(=S)OC(O)Cl + Cl (hydrogen chloride) | chlorination of a saturated carbon | -118.0 | -115.3 | 20.2 |
| CSc1cnccc1C(C)(C)C + ClCl (chlorine) → CSc1cnccc1C(C)(C)CCl + Cl (hydrogen chloride) | chlorination of a saturated carbon | -123.4 | -120.3 | 21.1 |
| CSc1cnccc1C(C)(C)C + O[N+](=O)[O-] (nitric acid) → CSc1c(C(C)(C)C)ccnc1[N+](=O)[O-] + O (water) | nitration of the aromatic ring with nitric acid | -109.6 | -102.3 | 17.9 |
| CC(C)C=Cc1ccccc1 + Br (hydrogen bromide) → CC(C)CC(Br)c1ccccc1 | addition of hydrogen bromide to the C=C bond | -60.9 | -13.9 | 2.4 |
| CC(C)C=Cc1ccccc1 + Cl (hydrogen chloride) → CC(C)C(Cl)Cc1ccccc1 | addition of hydrogen chloride to the C=C bond | -57.1 | -9.5 | 1.7 |